## Calculated conformers (isolated molecules, atoms numbered as in the SMILES, hydrogens last, from a machine-learned potential, ±0.1 kcal/mol)

### CP(C)[C@H]1CCC=C[C@@H]1Cl

conformer	shape	energy above the lowest (kcal/mol)
1	C1-P2-C4-C5 165°	0.00
2	C1-P2-C4-C5 -96°	0.80
3	C1-P2-C4-C5 157°	1.36
4	C1-P2-C4-C5 -37°	2.08
5	C1-P2-C4-C5 69°	2.86

### CC(C)[C@H](C#N)NC(=O)c1ccccc1

conformer	shape	energy above the lowest (kcal/mol)
1	C1-C2-C4-C5 61°; C2-C4-N7-C8 -82°; C4-N7-C8-O9 -3°; N7-C8-C10-C11 24°	0.00
2	C1-C2-C4-C5 -174°; C2-C4-N7-C8 -103°; C4-N7-C8-O9 2°; N7-C8-C10-C11 -156°	0.38
3	C1-C2-C4-C5 -173°; C2-C4-N7-C8 -108°; C4-N7-C8-O9 3°; N7-C8-C10-C11 -23°	0.40
4	C1-C2-C4-C5 -57°; C2-C4-N7-C8 -108°; C4-N7-C8-O9 2°; N7-C8-C10-C11 156°	0.54

### FC(F)C=C=COc1ccccc1

conformer	shape	energy above the lowest (kcal/mol)
1	F1-C2-C4-C5 -123°; C5-C6-O7-C8 -2°; C6-O7-C8-C9 -89°	0.00
2	F1-C2-C4-C5 -124°; C5-C6-O7-C8 148°; C6-O7-C8-C9 -25°	0.44
3	F1-C2-C4-C5 -123°; C5-C6-O7-C8 -150°; C6-O7-C8-C9 -156°	0.48
4	F1-C2-C4-C5 -10°; C5-C6-O7-C8 -5°; C6-O7-C8-C9 -65°	0.86

### C=C[C@H]1CC[C@](C(=O)OC)([C@H](OCC)Oc2ccncn2)NC1

conformer	shape	energy above the lowest (kcal/mol)
1	C1-C2-C3-C4 123°; C5-C6-C7-O8 -4°; C6-C7-O9-C10 179°; C5-C6-C11-O12 62°; C6-C11-O12-C13 167°; C2 on C3 equatorial; C7 on C6 axial; C11 on C6 equatorial	0.00
2	C1-C2-C3-C4 -1°; C5-C6-C7-O8 166°; C6-C7-O9-C10 -177°; C5-C6-C11-O12 62°; C6-C11-O12-C13 166°; C2 on C3 equatorial; C7 on C6 axial; C11 on C6 equatorial	0.20
3	C1-C2-C3-C4 120°; C5-C6-C7-O8 -43°; C6-C7-O9-C10 177°; C5-C6-C11-O12 -51°; C6-C11-O12-C13 -65°; C2 on C3 equatorial; C7 on C6 axial; C11 on C6 equatorial	2.87
4	C1-C2-C3-C4 -2°; C5-C6-C7-O8 176°; C6-C7-O9-C10 -177°; C5-C6-C11-O12 58°; C6-C11-O12-C13 159°; C2 on C3 equatorial; C7 on C6 axial; C11 on C6 equatorial	4.74
5	C1-C2-C3-C4 120°; C5-C6-C7-O8 124°; C6-C7-O9-C10 -176°; C5-C6-C11-O12 155°; C6-C11-O12-C13 164°; C2 on C3 equatorial; C7 on C6 axial; C11 on C6 equatorial	5.56